Distorted molecules: calculated positions (pm) and forces (nN, ±0.014); atoms in the order of the SMILES, hydrogens last

C[S@@](=O)COC(=S)CCO

Energy above the relaxed shape: 584 zJ

Positions:
C1 119.8 65.9 187.6
S2 41.7 -94.7 217.4
O3 -112.6 -70.5 206.3
C4 101.5 -172.9 54.1
O5 -5.8 -115.4 -44.0
C6 53.3 -19.5 -121.0
S7 210.8 31.7 -141.9
C8 -43.8 52.0 -192.2
C9 -167.8 50.6 -125.6
O10 -156.6 120.9 3.0
H11 229.7 53.5 167.9
H12 69.0 107.8 114.6
H13 100.5 113.4 293.0
H14 58.9 -271.7 45.1
H15 196.2 -158.8 41.8
H16 -36.7 147.6 -240.2
H17 -63.5 -15.8 -295.6
H18 -256.3 124.9 -164.9
H19 -218.9 -33.2 -104.9
H20 -142.9 65.1 71.1

Forces:
C1 4.023 -3.136 9.350
S2 -3.107 -0.386 -1.483
O3 5.169 -0.739 0.194
C4 -15.591 -1.003 1.573
O5 7.355 1.378 0.291
C6 4.132 0.324 1.040
S7 -0.943 -1.885 1.232
C8 -3.906 -2.439 -10.075
C9 -8.633 9.790 3.946
O10 -0.162 5.064 -6.164
H11 -1.836 0.222 0.342
H12 -3.598 3.899 -5.529
H13 0.806 -0.599 -3.525
H14 1.359 -0.985 1.274
H15 8.825 1.767 -2.344
H16 2.501 0.852 0.702
H17 0.777 2.071 3.651
H18 3.819 -3.082 -0.547
H19 -1.875 -5.577 0.460
H20 0.884 -5.536 5.619

CC(C)BCO

Energy above the relaxed shape: 194 zJ

Positions:
C1 6.4 73.8 201.3
C2 -8.0 -11.0 81.4
C3 -161.1 -11.4 34.8
B4 57.1 59.6 -50.7
C5 98.2 -35.3 -180.1
O6 73.0 -166.6 -157.9
H7 -28.1 182.2 178.9
H8 -45.7 33.3 283.2
H9 115.8 90.2 233.9
H10 24.9 -105.2 85.7
H11 -210.9 -58.9 112.6
H12 -195.3 80.9 10.4
H13 -179.4 -83.7 -49.6
H14 80.9 172.2 -66.5
H15 41.3 5.0 -268.0
H16 203.6 -13.6 -203.2
H17 94.8 -227.4 -241.6

Forces:
C1 3.246 4.506 0.360
C2 -2.197 7.646 -6.152
C3 4.377 -5.952 -1.550
B4 0.427 -4.739 -0.475
C5 -0.741 5.247 0.316
O6 0.407 -7.211 -3.514
H7 0.335 -2.868 0.768
H8 -1.236 -0.351 2.023
H9 -2.404 -0.818 -0.766
H10 1.812 -5.792 0.906
H11 -2.186 -0.387 2.653
H12 -1.863 4.345 -0.723
H13 0.796 1.455 0.692
H14 -0.209 1.435 0.249
H15 0.455 -0.228 0.655
H16 0.054 -0.019 0.075
H17 -1.077 3.734 4.484

C=CC/C=C\C=C\c1ccc(Cl)cc1

Energy above the relaxed shape: 25 zJ

Positions:
C1 158.5 -294.4 261.5
C2 82.4 -213.7 335.1
C3 81.6 -63.3 326.7
C4 193.6 -5.7 245.8
C5 185.0 40.3 119.9
C6 65.3 41.6 38.2
C7 63.9 90.6 -87.1
C8 -51.1 96.1 -177.3
C9 -35.5 154.8 -303.2
C10 -141.2 163.5 -392.9
C11 -264.9 112.7 -356.3
Cl12 -398.1 123.6 -466.3
C13 -283.7 53.2 -232.0
C14 -177.3 45.1 -143.7
H15 152.6 -401.7 272.9
H16 227.7 -255.3 188.2
H17 13.8 -256.8 407.2
H18 87.5 -23.3 428.3
H19 -15.3 -30.7 288.2
H20 290.7 -3.7 293.9
H21 274.7 79.8 73.4
H22 -25.2 0.1 80.8
H23 148.8 127.9 -123.9
H24 61.1 194.4 -331.4
H25 -128.3 209.3 -489.8
H26 -380.7 13.9 -205.4
H27 -193.1 -1.7 -47.5

Forces:
C1 0.014 -0.002 -0.018
C2 -0.021 0.021 0.013
C3 0.001 0.029 0.011
C4 0.007 -0.003 -0.034
C5 -0.040 -0.006 -0.017
C6 -0.161 -0.092 0.128
C7 -5.015 -2.169 2.094
C8 -0.112 -0.101 0.126
C9 -0.006 -0.009 -0.011
C10 -0.013 0.010 0.015
C11 -0.001 0.019 -0.039
Cl12 0.011 -0.008 -0.004
C13 -0.011 -0.028 0.058
C14 0.022 0.043 -0.041
H15 0.002 0.001 -0.001
H16 -0.013 -0.012 0.015
H17 0.014 -0.001 -0.014
H18 -0.009 -0.014 -0.011
H19 0.020 -0.006 0.015
H20 -0.005 0.000 0.001
H21 0.023 0.003 0.006
H22 0.037 0.007 0.007
H23 5.238 2.303 -2.270
H24 0.015 0.011 -0.002
H25 0.005 0.001 -0.007
H26 0.000 0.004 -0.013
H27 -0.001 -0.002 -0.008

C=C(C)[C@@H](c1ccccc1)S(C)(=O)=O

Energy above the relaxed shape: 168 zJ

Positions:
C1 167.3 -39.5 -270.9
C2 131.9 16.9 -155.2
C3 219.5 115.1 -83.5
C4 -2.7 -19.0 -95.5
C5 -3.3 -45.5 53.2
C6 -13.6 -177.8 96.2
C7 -13.4 -208.9 231.8
C8 -3.5 -107.3 326.2
C9 6.5 24.9 284.1
C10 7.0 56.0 148.6
S11 -122.7 107.3 -145.0
C12 -272.4 55.7 -66.1
O13 -84.5 234.1 -89.4
O14 -141.5 94.8 -286.6
H15 261.9 -15.5 -317.5
H16 82.7 -129.8 -337.6
H17 310.8 131.6 -140.2
H18 246.6 78.4 15.5
H19 168.4 210.5 -70.7
H20 -39.8 -107.7 -147.0
H21 -21.2 -257.1 23.0
H22 -21.3 -311.9 263.4
H23 -3.8 -130.9 431.6
H24 14.0 104.4 356.9
H25 13.4 159.0 116.8
H26 -347.7 126.6 -99.6
H27 -260.5 59.9 41.7
H28 -297.5 -44.6 -99.7

Forces:
C1 -4.013 -4.235 -3.021
C2 -0.597 -0.494 -0.234
C3 0.138 0.040 -0.038
C4 -0.043 0.037 0.098
C5 0.008 -0.010 0.004
C6 -0.007 -0.016 0.027
C7 0.011 0.092 0.001
C8 -0.019 -0.042 -0.046
C9 0.014 0.005 0.031
C10 0.007 -0.020 -0.007
S11 -0.057 -0.058 -0.141
C12 0.000 -0.037 -0.036
O13 0.039 0.069 0.028
O14 -0.001 0.018 0.095
H15 -0.139 -0.285 -0.334
H16 4.611 4.927 3.624
H17 0.027 0.023 -0.004
H18 -0.020 -0.027 -0.030
H19 -0.020 -0.026 -0.035
H20 0.051 0.013 -0.026
H21 -0.002 0.008 -0.002
H22 -0.001 -0.034 0.005
H23 0.006 0.001 0.007
H24 -0.002 -0.005 -0.004
H25 -0.005 0.026 0.000
H26 0.004 -0.003 -0.001
H27 0.000 0.000 0.024
H28 0.013 0.030 0.016

C=CCc1cccc(B(O)O)c1

Energy above the relaxed shape: 391 zJ

Positions:
C1 47.1 3.5 -356.9
C2 -30.9 -54.6 -275.2
C3 -6.5 -159.6 -165.8
C4 -23.6 -103.3 -24.6
C5 -112.6 -170.7 62.5
C6 -123.2 -131.0 197.3
C7 -71.6 -6.2 234.3
C8 7.7 56.4 146.4
B9 76.4 195.2 191.3
O10 145.5 290.4 95.2
O11 59.5 241.8 322.2
C12 32.9 18.1 11.2
H13 155.9 -42.3 -350.4
H14 23.5 69.0 -430.6
H15 -143.7 -13.3 -274.0
H16 93.9 -191.3 -170.3
H17 -63.0 -238.0 -174.0
H18 -144.7 -271.9 40.5
H19 -183.1 -188.3 267.8
H20 -75.7 36.2 338.6
H21 152.6 247.6 18.3
H22 102.4 322.2 346.0
H23 81.7 74.5 -52.8

Forces:
C1 9.825 -3.952 0.197
C2 -10.089 -1.037 5.307
C3 4.368 9.021 0.767
C4 -2.065 -0.119 -2.121
C5 2.641 -0.567 2.421
C6 -1.712 0.752 -0.940
C7 -0.622 -2.438 3.672
C8 4.602 6.590 -3.265
B9 0.828 4.322 -0.922
O10 -3.279 -0.570 11.159
O11 -0.338 -2.848 -2.692
C12 -5.525 -5.795 7.534
H13 -2.985 2.239 -0.987
H14 -1.083 3.089 -2.845
H15 3.709 -1.783 0.007
H16 2.293 -0.798 -0.601
H17 -5.494 -6.985 -1.324
H18 -0.451 0.372 -0.672
H19 0.228 0.012 -0.371
H20 -0.417 -1.127 -1.969
H21 0.844 -3.578 -7.472
H22 0.762 1.282 -0.271
H23 3.960 3.920 -4.614

C#CC/C(=C\SC)C1CC1

Energy above the relaxed shape: 63 zJ

Positions:
C1 -192.2 213.4 252.2
C2 -107.9 192.2 169.3
C3 -3.6 161.4 72.7
C4 -18.9 24.4 15.6
C5 69.2 -74.6 44.7
S6 204.3 -60.4 153.8
C7 317.3 -181.3 72.7
C8 -132.3 4.4 -67.3
C9 -127.1 48.9 -217.9
C10 -138.3 -98.5 -179.8
H11 -268.3 230.8 329.7
H12 -9.1 237.0 -9.2
H13 94.8 180.1 123.4
H14 56.3 -170.5 -1.8
H15 347.2 -141.2 -25.4
H16 406.0 -182.4 130.4
H17 272.2 -278.1 65.1
H18 -234.0 21.4 -21.1
H19 -34.0 85.1 -246.2
H20 -215.4 96.0 -259.7
H21 -228.2 -150.0 -201.6
H22 -43.9 -156.1 -194.3

Forces:
C1 -2.176 0.456 2.176
C2 0.209 -0.093 -0.123
C3 1.238 2.219 0.120
C4 3.646 -0.992 2.153
C5 -0.763 1.390 -0.461
S6 0.679 -0.866 -0.390
C7 -0.819 2.463 -1.135
C8 -5.679 -0.645 -3.887
C9 -2.810 -2.013 2.905
C10 3.826 1.295 0.392
H11 1.521 -0.296 -1.619
H12 -0.030 -0.815 0.595
H13 -1.115 -0.791 -0.839
H14 -0.116 -0.618 -0.034
H15 -0.576 -0.497 0.360
H16 1.163 -0.403 1.259
H17 -0.314 -0.725 -0.010
H18 2.130 -0.004 -0.591
H19 2.239 0.788 -1.117
H20 0.392 0.033 0.177
H21 -0.971 -0.481 0.021
H22 -1.678 0.598 0.048